Geometry, calculated (isolated molecules, Å, at the energy minimum):

C=C[C@H](OC(=O)CCCl)C(=O)OC, C8H11ClO4

24
C8H11ClO4
H 0.8037 -0.0568 -3.9942
H -0.7393 -0.8225 -3.5741
C 0.3975 0.9343 -0.1297
C -1.5421 -2.2863 2.8515
C 1.5805 1.8473 -0.1010
C 1.4722 3.1708 -0.1712
H -1.3574 -3.1099 3.5329
C -0.5123 -0.7992 1.1313
H 0.5057 3.6524 -0.2289
H 0.3953 -1.3382 2.9873
O 0.9133 -0.9607 -1.5401
C 0.3981 0.1177 -1.4167
H -2.2479 -2.5854 2.0837
Cl -2.3296 -0.9963 3.8034
H 2.3478 3.8028 -0.1768
O -0.2062 0.7950 -2.3923
O -1.4908 -0.7799 0.4324
H -0.7304 0.7926 -4.3377
H 0.2815 -2.6217 1.7880
O 0.5200 0.0514 0.9859
C -0.2563 -1.7838 2.2397
H 2.5467 1.3617 -0.0440
C -0.2140 0.1245 -3.6593
H -0.5360 1.4902 -0.0703

Rotational constants (GHz): 1.182, 0.345, 0.303

CC(=O)Oc1ccc(-c2ccccc2)nc1, C13H11NO2

27
C13H11NO2
C -4.9617 0.4997 0.0118
C -4.2456 0.7434 -1.1545
H -2.3137 0.8746 -2.0608
C -2.8583 0.6586 -1.1521
C 2.0237 0.0808 0.1750
H -2.3577 -0.1439 2.0916
C -4.2813 0.1774 1.1820
H -4.8318 -0.0133 2.0924
C -0.6910 0.2342 0.0396
O 3.6647 -1.9040 -0.6387
H -0.4650 -0.2455 -2.0493
H 6.1677 -1.5402 -0.1802
C 4.1333 -0.9566 -0.0761
C -2.8953 0.0977 1.1868
H 5.9084 0.2230 -0.0673
C 1.4242 -0.1288 -1.0555
C 0.0420 -0.0560 -1.1151
C 5.5749 -0.7543 0.2726
C 1.2335 0.3462 1.2820
N -0.0932 0.4258 1.2235
H -4.7652 1.0077 -2.0647
H 2.0133 -0.3573 -1.9298
H 5.6858 -0.7836 1.3550
H 1.6995 0.5095 2.2453
O 3.3978 0.1091 0.3594
C -2.1684 0.3312 0.0171
H -6.0405 0.5647 0.0101

Rotational constants (GHz): 2.206, 0.213, 0.202

C=C(F)c1ccc(Oc2nncc3ccccc23)c2cnccc12, C19H12FN3O

36
C19H12FN3O
H 0.3296 0.7304 -2.7303
C 3.6925 -2.4003 -2.1787
C -2.9570 3.8901 1.4120
H -1.0162 3.4205 0.6246
C -4.2393 3.4019 1.7329
C 1.2877 -0.3354 1.6386
C -2.0028 3.0583 0.8719
C -3.8350 -0.1660 0.7037
C -3.5988 1.2157 0.9616
C 2.8896 -1.8945 2.0753
C 3.5181 -3.2939 -3.1443
C 3.1792 -2.0863 0.7504
C -2.3268 1.7085 0.6426
N 1.9569 -1.0198 2.5356
H -4.8000 -0.6022 0.9301
C 2.4764 -1.3458 -0.2292
H 0.5414 0.3559 2.0101
H 3.4156 -2.4542 2.8362
C 1.4877 -0.4511 0.2402
C 2.6868 -1.4743 -1.6349
O -0.1996 1.2089 -0.2313
H 2.5397 -3.4255 -3.5756
C -1.4329 0.7417 0.0910
H -4.9722 4.0730 2.1571
C 0.9274 0.1549 -2.0393
N -1.7080 -0.5082 -0.1159
C 1.9221 -0.7296 -2.5028
H 3.9392 -2.7958 0.4623
H -5.5425 1.7013 1.7620
H -2.7231 4.9289 1.5955
H 2.0993 -0.8171 -3.5656
F 4.9141 -2.2737 -1.6125
N -2.9538 -0.9837 0.2007
C 0.7237 0.2816 -0.6975
H 4.3426 -3.8971 -3.4903
C -4.5615 2.0828 1.5137

Rotational constants (GHz): 0.603, 0.125, 0.119

N#CCC[C@H](CN)C1CCC1, C9H16N2

27
C9H16N2
H -1.3843 0.2179 0.8444
C -0.3402 0.2561 0.5080
C -1.0490 -1.2182 -1.5632
H -2.0450 -0.8218 -1.3586
H 0.3179 -0.7306 2.2882
H 1.7326 1.0408 -1.1815
H -0.5329 1.4877 2.8964
H 1.8503 2.0586 0.2545
H -1.8810 -3.3175 -1.3615
H -0.7279 -0.8815 -2.5465
H -1.3849 -2.2632 0.8516
H 0.2313 -2.9734 0.6617
C -0.1128 -0.9683 -0.3586
C -0.5270 -2.3574 0.1833
C 1.2697 1.8714 -0.6482
H -0.7801 1.4964 -1.1900
H 1.5939 0.1141 1.4323
N 0.4168 1.3998 2.5571
C 0.5496 0.1922 1.7445
C -0.9751 -2.7279 -1.2468
H 1.0084 1.3420 3.3749
C 1.3577 3.0563 -1.5000
H -0.1676 -3.2053 -1.7995
C -0.1823 1.5589 -0.2791
H 0.9284 -1.0127 -0.6916
H -0.5673 2.3926 0.3050
N 1.4012 3.9929 -2.1767

Rotational constants (GHz): 1.424, 0.650, 0.479

N#CO/N=C(/C=N/O)c1nnc(C(=O)O)s1, C6H3N5O4S

19
C6H3N5O4S
H -1.9552 3.7611 0.1319
C -0.4444 -2.0475 -3.4663
O -0.3790 -1.3556 -2.3644
N -1.3568 0.3421 -0.1857
C 0.2170 -1.5150 -0.2266
O -1.2310 4.3847 0.2964
N -1.4259 1.6888 -0.0296
C -0.2576 2.2305 0.1687
N -0.5234 -2.5948 -4.4842
O 0.9797 4.2007 0.5558
C 0.7355 -2.2701 0.9070
C -0.0904 3.6998 0.3609
N 0.0975 -2.1939 -1.3106
C -0.1247 -0.0832 -0.0876
S 1.0502 1.1340 0.2043
H 1.4549 -1.9231 3.7561
N 0.8902 -1.6485 2.0139
O 1.3915 -2.4895 2.9821
H 0.9720 -3.3204 0.7778

Rotational constants (GHz): 0.578, 0.320, 0.227

N#CO/N=C(/C=N\O)c1nnc(C(=O)O)s1, C6H3N5O4S

19
C6H3N5O4S
N 1.9319 -1.5713 0.5269
C -0.1044 -2.6629 0.3415
S 0.5862 1.4403 -0.0138
C 0.6728 -1.3916 0.3799
O -0.5021 -2.2557 -1.7826
C -1.4083 3.4174 -0.1619
O -2.7194 3.6391 -0.0805
N -0.6847 -3.1066 -0.7024
N -1.3722 -0.1614 0.3908
C -0.0631 -0.1279 0.2733
H -3.1641 2.7948 0.0924
N 5.0389 -0.5871 0.8217
C -1.0261 1.9879 0.0282
N -1.9213 1.0638 0.2546
C 3.8912 -0.4919 0.6974
H -0.1757 -3.2714 1.2298
H -0.9937 -2.6905 -2.4839
O 2.6111 -0.2987 0.5567
O -0.5971 4.2738 -0.3680

Rotational constants (GHz): 0.672, 0.333, 0.237